**Interaction energies of dimethylamine, CNC and cyclopentane, C1CCCC1, C···C (computed, isolated molecules, molecules kept rigid in the shapes that they have in contact, zero with the same shapes far apart, ±0.1 kcal/mol)**

distance (Å),interaction energy (kcal/mol)
3.33,-1.1
3.53,-2.2
3.73,-2.5
3.93,-2.4
4.13,-2.1
4.43,-1.6
4.73,-1.1
5.23,-0.6
5.73,-0.4
6.73,-0.1
7.73,-0.1
9.73,0.0